Enthalpies of homolysis of O=[N+]([O-])CCc1cccc(CO)c1, calculated (gas phase, 298.15 K, ±2 kJ/mol)

bond: radicals formed; enthalpy of homolysis (kJ/mol)
C-H: O=[N+]([O-])CCc1[c]c(CO)ccc1 + hydrogen atom, [H]; 474
C-H: O=[N+]([O-])CCc1cc[c]c(CO)c1 + hydrogen atom, [H]; 473
C-H: O=[N+]([O-])CCc1c[c]cc(CO)c1 + hydrogen atom, [H]; 472
C-H: O=[N+]([O-])CCc1[c]ccc(CO)c1 + hydrogen atom, [H]; 471
O-H: [O]Cc1cccc(CC[N+](=O)[O-])c1 + hydrogen atom, [H]; 440
C-C: [CH2]C[N+](=O)[O-] + OCc1c[c]ccc1; 437
C-C: O=[N+]([O-])CCc1c[c]ccc1 + [CH2]O; 416
C-H: O=[N+]([O-])[CH]Cc1cccc(CO)c1 + hydrogen atom, [H]; 406
C-H: O=[N+]([O-])C[CH]c1cccc(CO)c1 + hydrogen atom, [H]; 374
C-H: O=[N+]([O-])CCc1cccc([CH]O)c1 + hydrogen atom, [H]; 348
C-O: [CH2]c1cccc(CC[N+](=O)[O-])c1 + hydroxyl radical, [OH]; 341
C-C: [CH2][N+](=O)[O-] + [CH2]c1cccc(CO)c1; 331
C-N: O=[N+][O-] + [CH2]Cc1cccc(CO)c1; 262